# Effects of one substituent (calculated, isolated molecules, 298.15 K, machine-learned potential, ±0.6 kcal/mol)

## Addition of hydrogen cyanide to the carbonyl group with C#N

{"substituent": "phenoxy", "molecule": "C=CCC(=O)C(O)Oc1ccccc1", "product": "C=CCC(O)(C#N)C(O)Oc1ccccc1", "reaction_enthalpy_kcal_per_mol": -13.5}
{"substituent": "propargyl", "molecule": "C#CCC(O)C(=O)CC=C", "product": "C#CCC(O)C(O)(C#N)CC=C", "reaction_enthalpy_kcal_per_mol": -12.8}
{"substituent": "4-methoxyphenyl", "molecule": "C=CCC(=O)C(O)c1ccc(OC)cc1", "product": "C=CCC(O)(C#N)C(O)c1ccc(OC)cc1", "reaction_enthalpy_kcal_per_mol": -12.2}
{"substituent": "H", "molecule": "C=CCC(=O)CO", "product": "C=CCC(O)(C#N)CO", "reaction_enthalpy_kcal_per_mol": -11.8}
{"substituent": "4-chlorophenyl", "molecule": "C=CCC(=O)C(O)c1ccc(Cl)cc1", "product": "C=CCC(O)(C#N)C(O)c1ccc(Cl)cc1", "reaction_enthalpy_kcal_per_mol": -10.6}
{"substituent": "carboxy", "molecule": "C=CCC(=O)C(O)C(=O)O", "product": "C=CCC(O)(C#N)C(O)C(=O)O", "reaction_enthalpy_kcal_per_mol": -10.2}
{"substituent": "dimethylamino", "molecule": "C=CCC(=O)C(O)N(C)C", "product": "C=CCC(O)(C#N)C(O)N(C)C", "reaction_enthalpy_kcal_per_mol": -9.5}

## Bond dissociation enthalpy

{"substituent": "dimethylamino", "molecule": "CN(C)c1ccc(O)nc1", "product": "CN(C)c1[c]cc(O)nc1 + [H]", "bond_dissociation_enthalpy_kcal_per_mol": 111.1}
{"substituent": "cyclopropyl", "molecule": "Oc1ccc(C2CC2)cn1", "product": "Oc1c[c]c(C2CC2)cn1 + [H]", "bond_dissociation_enthalpy_kcal_per_mol": 111.4}
{"substituent": "isopropyl", "molecule": "CC(C)c1ccc(O)nc1", "product": "CC(C)c1[c]cc(O)nc1 + [H]", "bond_dissociation_enthalpy_kcal_per_mol": 111.8}
{"substituent": "aminomethyl", "molecule": "NCc1ccc(O)nc1", "product": "NCc1[c]cc(O)nc1 + [H]", "bond_dissociation_enthalpy_kcal_per_mol": 112.1}
{"substituent": "ethyl", "molecule": "CCc1ccc(O)nc1", "product": "CCc1[c]cc(O)nc1 + [H]", "bond_dissociation_enthalpy_kcal_per_mol": 112.2}
{"substituent": "methyl", "molecule": "Cc1ccc(O)nc1", "product": "Cc1[c]cc(O)nc1 + [H]", "bond_dissociation_enthalpy_kcal_per_mol": 112.2}
{"substituent": "methylthio", "molecule": "CSc1ccc(O)nc1", "product": "CSc1[c]cc(O)nc1 + [H]", "bond_dissociation_enthalpy_kcal_per_mol": 112.8}
{"substituent": "methoxy", "molecule": "COc1ccc(O)nc1", "product": "COc1[c]cc(O)nc1 + [H]", "bond_dissociation_enthalpy_kcal_per_mol": 113.0}
{"substituent": "hydroxymethyl", "molecule": "OCc1ccc(O)nc1", "product": "OCc1[c]cc(O)nc1 + [H]", "bond_dissociation_enthalpy_kcal_per_mol": 113.2}
{"substituent": "mercapto", "molecule": "Oc1ccc(S)cn1", "product": "Oc1c[c]c(S)cn1 + [H]", "bond_dissociation_enthalpy_kcal_per_mol": 113.2}
{"substituent": "acetamido", "molecule": "CC(=O)Nc1ccc(O)nc1", "product": "CC(=O)Nc1[c]cc(O)nc1 + [H]", "bond_dissociation_enthalpy_kcal_per_mol": 113.4}
{"substituent": "acetoxy", "molecule": "CC(=O)Oc1ccc(O)nc1", "product": "CC(=O)Oc1[c]cc(O)nc1 + [H]", "bond_dissociation_enthalpy_kcal_per_mol": 113.9}
{"substituent": "bromo", "molecule": "Oc1ccc(Br)cn1", "product": "Oc1c[c]c(Br)cn1 + [H]", "bond_dissociation_enthalpy_kcal_per_mol": 113.9}
{"substituent": "formyl", "molecule": "O=Cc1ccc(O)nc1", "product": "O=Cc1[c]cc(O)nc1 + [H]", "bond_dissociation_enthalpy_kcal_per_mol": 114.0}
{"substituent": "carboxy", "molecule": "O=C(O)c1ccc(O)nc1", "product": "O=C(O)c1[c]cc(O)nc1 + [H]", "bond_dissociation_enthalpy_kcal_per_mol": 114.1}
{"substituent": "chloro", "molecule": "Oc1ccc(Cl)cn1", "product": "Oc1c[c]c(Cl)cn1 + [H]", "bond_dissociation_enthalpy_kcal_per_mol": 114.3}
{"substituent": "methylsulfonyl", "molecule": "CS(=O)(=O)c1ccc(O)nc1", "product": "CS(=O)(=O)c1[c]cc(O)nc1 + [H]", "bond_dissociation_enthalpy_kcal_per_mol": 114.4}
{"substituent": "cyano", "molecule": "N#Cc1ccc(O)nc1", "product": "N#Cc1[c]cc(O)nc1 + [H]", "bond_dissociation_enthalpy_kcal_per_mol": 114.4}
{"substituent": "fluoro", "molecule": "Oc1ccc(F)cn1", "product": "Oc1c[c]c(F)cn1 + [H]", "bond_dissociation_enthalpy_kcal_per_mol": 115.0}
{"substituent": "nitro", "molecule": "O=[N+]([O-])c1ccc(O)nc1", "product": "O=[N+]([O-])c1[c]cc(O)nc1 + [H]", "bond_dissociation_enthalpy_kcal_per_mol": 115.7}

{"substituent": "cyano", "molecule": "CC(C)(C)CS(=O)(=O)NCC#N", "product": "CC(C)(C)CS([NH])(=O)=O + [CH2]C#N", "bond_dissociation_enthalpy_kcal_per_mol": 78.1}
{"substituent": "methylthio", "molecule": "CSCNS(=O)(=O)CC(C)(C)C", "product": "[CH2]SC + CC(C)(C)CS([NH])(=O)=O", "bond_dissociation_enthalpy_kcal_per_mol": 81.4}
{"substituent": "acetyl", "molecule": "CC(=O)CNS(=O)(=O)CC(C)(C)C", "product": "[CH2]C(C)=O + CC(C)(C)CS([NH])(=O)=O", "bond_dissociation_enthalpy_kcal_per_mol": 83.1}
{"substituent": "methoxycarbonyl", "molecule": "COC(=O)CNS(=O)(=O)CC(C)(C)C", "product": "[CH2]C(=O)OC + CC(C)(C)CS([NH])(=O)=O", "bond_dissociation_enthalpy_kcal_per_mol": 84.1}
{"substituent": "carbamoyl", "molecule": "CC(C)(C)CS(=O)(=O)NCC(N)=O", "product": "CC(C)(C)CS([NH])(=O)=O + [CH2]C(N)=O", "bond_dissociation_enthalpy_kcal_per_mol": 85.8}
{"substituent": "acetamido", "molecule": "CC(=O)NCNS(=O)(=O)CC(C)(C)C", "product": "[CH2]NC(C)=O + CC(C)(C)CS([NH])(=O)=O", "bond_dissociation_enthalpy_kcal_per_mol": 86.9}
{"substituent": "H", "molecule": "CNS(=O)(=O)CC(C)(C)C", "product": "[CH3] + CC(C)(C)CS([NH])(=O)=O", "bond_dissociation_enthalpy_kcal_per_mol": 87.1}
{"substituent": "methyl", "molecule": "CCNS(=O)(=O)CC(C)(C)C", "product": "[CH2]C + CC(C)(C)CS([NH])(=O)=O", "bond_dissociation_enthalpy_kcal_per_mol": 88.2}
{"substituent": "chloro", "molecule": "CC(C)(C)CS(=O)(=O)NCCl", "product": "CC(C)(C)CS([NH])(=O)=O + [CH2]Cl", "bond_dissociation_enthalpy_kcal_per_mol": 88.4}
{"substituent": "ethyl", "molecule": "CCCNS(=O)(=O)CC(C)(C)C", "product": "[CH2]CC + CC(C)(C)CS([NH])(=O)=O", "bond_dissociation_enthalpy_kcal_per_mol": 88.7}
{"substituent": "trifluoromethyl", "molecule": "CC(C)(C)CS(=O)(=O)NCC(F)(F)F", "product": "CC(C)(C)CS([NH])(=O)=O + [CH2]C(F)(F)F", "bond_dissociation_enthalpy_kcal_per_mol": 89.1}
{"substituent": "isopropyl", "molecule": "CC(C)CNS(=O)(=O)CC(C)(C)C", "product": "[CH2]C(C)C + CC(C)(C)CS([NH])(=O)=O", "bond_dissociation_enthalpy_kcal_per_mol": 89.2}
{"substituent": "methoxy", "molecule": "COCNS(=O)(=O)CC(C)(C)C", "product": "[CH2]OC + CC(C)(C)CS([NH])(=O)=O", "bond_dissociation_enthalpy_kcal_per_mol": 89.3}
{"substituent": "nitro", "molecule": "CC(C)(C)CS(=O)(=O)NC[N+](=O)[O-]", "product": "CC(C)(C)CS([NH])(=O)=O + [CH2][N+](=O)[O-]", "bond_dissociation_enthalpy_kcal_per_mol": 89.4}
{"substituent": "tert-butyl", "molecule": "CC(C)(C)CNS(=O)(=O)CC(C)(C)C", "product": "[CH2]C(C)(C)C + CC(C)(C)CS([NH])(=O)=O", "bond_dissociation_enthalpy_kcal_per_mol": 89.6}
{"substituent": "hydroxymethyl", "molecule": "CC(C)(C)CS(=O)(=O)NCCO", "product": "CC(C)(C)CS([NH])(=O)=O + [CH2]CO", "bond_dissociation_enthalpy_kcal_per_mol": 90.1}
{"substituent": "aminomethyl", "molecule": "CC(C)(C)CS(=O)(=O)NCCN", "product": "CC(C)(C)CS([NH])(=O)=O + [CH2]CN", "bond_dissociation_enthalpy_kcal_per_mol": 90.9}
{"substituent": "benzyl", "molecule": "CC(C)(C)CS(=O)(=O)NCCc1ccccc1", "product": "CC(C)(C)CS([NH])(=O)=O + [CH2]Cc1ccccc1", "bond_dissociation_enthalpy_kcal_per_mol": 91.3}
{"substituent": "acetoxy", "molecule": "CC(=O)OCNS(=O)(=O)CC(C)(C)C", "product": "[CH2]OC(C)=O + CC(C)(C)CS([NH])(=O)=O", "bond_dissociation_enthalpy_kcal_per_mol": 92.5}
{"substituent": "fluoro", "molecule": "CC(C)(C)CS(=O)(=O)NCF", "product": "CC(C)(C)CS([NH])(=O)=O + [CH2]F", "bond_dissociation_enthalpy_kcal_per_mol": 95.0}